Reaction enthalpies from bond strengths (computed, gas phase, 298.15 K, bond dissociation enthalpies in kcal/mol, machine-learned potential, ±0.5 kcal/mol):

O=CCC(O)Br + bromine, BrBr -> OC(Br)CBr + O=CBr
Broken: C-C in O=CCC(O)Br 82.0, Br-Br in bromine, BrBr 46.0
Formed: C-Br in OC(Br)CBr 67.9, C-Br in O=CBr 67.7
ΔH = 128.0 - 135.6 = -7.6 kcal/mol

O=CCC(O)CO + hydrogen peroxide, OO -> O=CCO + OCC(O)O
Broken: C-C in O=CCC(O)CO 81.2, O-O in hydrogen peroxide, OO 50.1
Formed: C-O in O=CCO 88.3, C-O in OCC(O)O 100.2
ΔH = 131.3 - 188.5 = -57.2 kcal/mol